**Electron affinities of radicals, calculated (gas phase, 298.15 K, ±2 kJ/mol)**

radical,anion,electron affinity (kJ/mol)
C=CC1=NC(C(=O)OC)=C[N]1,C=Cc1nc(C(=O)OC)c[n-]1,295